Acidities (calculated, isolated molecules, 298.15 K, from a machine-learned potential, ±0.5 kcal/mol)

CC(=O)c1cccc(OCc2ccccc2)c1

ion formed: atom, deprotonation enthalpy (kcal/mol)
- [CH2-]C(=O)c1cccc(OCc2ccccc2)c1: C, 361.1

O=[N+]([O-])C(O)S

- O=[N+]([O-])C(O)[S-]: S, 325.7
- O=[N+]([O-])C([O-])S: O, 331.4
- O=[N+]([O-])[C-](O)S: C, 341.0

CSc1ccc(C(=O)O)s1

- CSc1ccc(C(=O)[O-])s1: O, 334.2

c1cncc(CNc2ccc3c4c(ncc3c2)NCC4)c1

- c1cncc(C[N-]c2ccc3c4c(ncc3c2)NCC4)c1: N, 350.7
- c1cncc(CNc2ccc3c4c(ncc3c2)[N-]CC4)c1: N, 358.9

C=CC1C=C(C(N)=O)C1

- C=CC1C=C(C([NH-])=O)C1: N, 355.3

Sc1cc(Cl)ccn1

- [S-]c1cc(Cl)ccn1: S, 334.1